Relaxed molecules, calculated positions (Å). Atoms in the order of the SMILES, hydrogens last

Positions:
C1 -5.392 0.930 0.631
O2 -4.260 1.654 1.078
C3 -3.042 1.154 0.763
C4 -1.947 1.899 1.218
C5 -0.662 1.480 0.948
C6 -0.423 0.305 0.218
C7 0.916 -0.177 -0.100
C8 2.079 0.421 0.211
C9 3.401 -0.119 -0.143
O10 4.413 0.482 0.174
C11 3.490 -1.426 -0.906
C12 4.929 -1.785 -1.200
Cl13 5.000 -3.324 -2.107
C14 -1.526 -0.423 -0.223
C15 -2.831 -0.014 0.039
H16 -6.256 1.487 0.974
H17 -5.410 0.864 -0.458
H18 -5.410 -0.073 1.057
H19 -2.136 2.802 1.781
H20 0.168 2.071 1.311
H21 0.945 -1.114 -0.645
H22 2.117 1.358 0.751
H23 3.017 -2.219 -0.324
H24 2.928 -1.344 -1.838
H25 5.412 -1.030 -1.811
H26 5.505 -1.920 -0.291
H27 -1.365 -1.334 -0.787
H28 -3.657 -0.605 -0.324

Bonds of each atom but hydrogen, with their lengths:
C1: O2 1.416, H16 1.084, H17 1.091, H18 1.090
O2: C1 1.416, C3 1.354
C3: O2 1.354, C4 1.400, C15 1.390
C4: C3 1.400, C5 1.378, H19 1.081
C5: C4 1.378, C6 1.404, H20 1.082
C6: C5 1.404, C7 1.458, C14 1.393
C7: C6 1.458, C8 1.344, H21 1.084
C8: C7 1.344, C9 1.471, H22 1.082
C9: C8 1.471, O10 1.219, C11 1.516
O10: C9 1.219
C11: C9 1.516, C12 1.512, H23 1.091, H24 1.091
C12: C11 1.512, Cl13 1.788, H25 1.085, H26 1.085
Cl13: C12 1.788
C14: C6 1.393, C15 1.392, H27 1.083
C15: C3 1.390, C14 1.392, H28 1.079

Double bonds: C7=C8, C9=O10
Aromatic bonds: C3:C4, C3:C15, C4:C5, C5:C6, C6:C14, C14:C15

C7=C8 E: C6 and C9 on opposite sides

SMILES: COc1ccc(/C=C/C(=O)CCCl)cc1

Positions:
C1 -0.597 1.776 0.855
C2 0.315 1.007 -0.105
C3 -0.172 1.309 -1.529
C4 1.734 1.553 0.102
C5 0.265 -0.502 0.157
C6 1.064 -1.395 -0.450
N7 2.084 -1.172 -1.382
C8 -0.739 -1.013 1.137
C9 -1.338 -2.385 1.027
C10 -2.182 -1.176 0.729
H11 -1.637 1.474 0.756
H12 -0.295 1.633 1.892
H13 -0.528 2.842 0.634
H14 -0.116 2.381 -1.730
H15 -1.210 0.994 -1.646
H16 0.412 0.795 -2.292
H17 1.748 2.628 -0.089
H18 2.050 1.387 1.132
H19 2.473 1.084 -0.542
H20 0.978 -2.435 -0.166
H21 1.995 -0.336 -1.932
H22 2.261 -1.968 -1.971
H23 -0.611 -0.665 2.155
H24 -1.054 -3.006 0.191
H25 -1.530 -2.922 1.944
H26 -2.417 -0.991 -0.309
H27 -2.953 -0.899 1.433

Bonds of each atom but hydrogen, with their lengths:
C1: C2 1.531, H11 1.087, H12 1.090, H13 1.091
C2: C1 1.531, C3 1.535, C4 1.534, C5 1.532
C3: C2 1.535, H14 1.092, H15 1.091, H16 1.090
C4: C2 1.534, H17 1.092, H18 1.090, H19 1.087
C5: C2 1.532, C6 1.343, C8 1.493
C6: C5 1.343, N7 1.400, H20 1.082
N7: C6 1.400, H21 1.005, H22 1.006
C8: C5 1.493, C9 1.501, C10 1.508, H23 1.083
C9: C8 1.501, C10 1.504, H24 1.079, H25 1.080
C10: C8 1.508, C9 1.504, H26 1.080, H27 1.080

Double bond: C5=C6

C5=C6 Z: C2 and N7 on the same side

SMILES: CC(C)(C)/C(=C\N)C1CC1

Positions:
O1 2.136 1.068 0.663
C2 1.440 0.888 1.634
C3 0.215 0.018 1.643
C4 -0.070 -0.668 0.324
F5 -1.045 -1.629 0.564
C6 -0.575 0.294 -0.732
C7 -0.696 -0.317 -2.104
F8 -1.610 -1.285 -2.163
F9 0.466 -0.840 -2.512
F10 -1.048 0.615 -2.999
H11 1.684 1.367 2.596
H12 0.352 -0.742 2.417
H13 -0.639 0.620 1.963
H14 0.819 -1.188 -0.031
H15 0.125 1.122 -0.817
H16 -1.554 0.678 -0.446

Bonds of each atom but hydrogen, with their lengths:
O1: C2 1.208
C2: O1 1.208, C3 1.503, H11 1.102
C3: C2 1.503, C4 1.514, H12 1.093, H13 1.093
C4: C3 1.514, F5 1.390, C6 1.515, H14 1.089
F5: C4 1.390
C6: C4 1.515, C7 1.507, H15 1.088, H16 1.090
C7: C6 1.507, F8 1.333, F9 1.338, F10 1.339
F8: C7 1.333
F9: C7 1.338
F10: C7 1.339

Double bond: O1=C2

C4 [C@@H]: H14, F5, C6 clockwise seen from C3

SMILES: O=CC[C@@H](F)CC(F)(F)F

Positions:
N1 -2.214 -0.573 -2.863
N2 -1.646 -0.069 -2.020
N3 -0.982 0.561 -1.195
C4 -1.083 0.050 0.185
C5 0.177 0.455 0.913
C6 1.368 -0.324 0.426
O7 1.324 -1.413 -0.080
O8 2.522 0.331 0.655
H9 -1.955 0.491 0.670
H10 -1.182 -1.036 0.184
H11 0.075 0.255 1.981
H12 0.368 1.520 0.798
H13 3.230 -0.247 0.345

Bonds of each atom but hydrogen, with their lengths:
N1: N2 1.135
N2: N1 1.135, N3 1.232
N3: N2 1.232, C4 1.475
C4: N3 1.475, C5 1.510, H9 1.091, H10 1.091
C5: C4 1.510, C6 1.504, H11 1.091, H12 1.088
C6: C5 1.504, O7 1.202, O8 1.347
O7: C6 1.202
O8: C6 1.347, H13 0.965

Double bonds: N1=N2, N2=N3, C6=O7

SMILES: [N-]=[N+]=NCCC(=O)O

Positions:
F1 2.028 1.881 2.251
C2 2.648 0.635 2.342
C3 2.180 -0.255 1.216
C4 2.569 0.305 -0.173
C5 1.319 0.147 -1.036
C6 0.179 0.392 -0.041
C7 -1.195 0.046 -0.544
C8 -1.526 -1.260 -0.914
C9 -2.793 -1.580 -1.383
C10 -3.736 -0.572 -1.479
F11 -4.967 -0.875 -1.930
C12 -3.454 0.733 -1.126
C13 -2.176 1.030 -0.659
C14 0.642 -0.406 1.185
H15 2.387 0.219 3.315
H16 3.723 0.808 2.296
H17 2.649 -1.227 1.378
H18 3.441 -0.197 -0.589
H19 2.810 1.365 -0.079
H20 1.245 -0.872 -1.426
H21 1.290 0.830 -1.884
H22 0.191 1.453 0.224
H23 -0.785 -2.045 -0.838
H24 -3.056 -2.588 -1.669
H25 -4.217 1.491 -1.217
H26 -1.940 2.048 -0.378
H27 0.371 -1.455 1.057
H28 0.171 -0.055 2.102

Bonds of each atom but hydrogen, with their lengths:
F1: C2 1.395
C2: F1 1.395, C3 1.510, H15 1.090, H16 1.090
C3: C2 1.510, C4 1.547, C14 1.546, H17 1.091
C4: C3 1.547, C5 1.527, H18 1.089, H19 1.091
C5: C4 1.527, C6 1.533, H20 1.094, H21 1.089
C6: C5 1.533, C7 1.504, C14 1.534, H22 1.094
C7: C6 1.504, C8 1.397, C13 1.394
C8: C7 1.397, C9 1.388, H23 1.082
C9: C8 1.388, C10 1.384, H24 1.080
C10: C9 1.384, F11 1.346, C12 1.381
F11: C10 1.346
C12: C10 1.381, C13 1.393, H25 1.079
C13: C7 1.394, C12 1.393, H26 1.082
C14: C3 1.546, C6 1.534, H27 1.091, H28 1.089

Aromatic bonds: C7:C8, C7:C13, C8:C9, C9:C10, C10:C12, C12:C13

C6 [C@@H]: H22, C7, C14 clockwise seen from C5

SMILES: FC[C@@H]1CC[C@@H](c2ccc(F)cc2)C1

Positions:
C1 0.558 -2.265 -2.141
O2 0.981 -0.912 -2.168
O3 -0.053 -0.146 -1.524
C4 0.224 0.055 -0.197
N5 1.155 -0.647 0.402
C6 1.350 -0.405 1.709
C7 0.621 0.521 2.425
C8 -0.366 1.245 1.753
C9 -0.592 1.030 0.407
C10 -1.627 1.772 -0.381
H11 -0.400 -2.377 -2.645
H12 1.334 -2.793 -2.692
H13 0.510 -2.633 -1.119
H14 2.127 -0.990 2.182
H15 0.815 0.679 3.476
H16 -0.956 1.985 2.276
H17 -2.104 2.527 0.240
H18 -2.394 1.095 -0.756
H19 -1.181 2.258 -1.248

Bonds of each atom but hydrogen, with their lengths:
C1: O2 1.418, H11 1.088, H12 1.088, H13 1.087
O2: C1 1.418, O3 1.439
O3: O2 1.439, C4 1.370
C4: O3 1.370, N5 1.311, C9 1.408
N5: C4 1.311, C6 1.343
C6: N5 1.343, C7 1.379, H14 1.082
C7: C6 1.379, C8 1.396, H15 1.080
C8: C7 1.396, C9 1.382, H16 1.081
C9: C4 1.408, C8 1.382, C10 1.498
C10: C9 1.498, H17 1.088, H18 1.090, H19 1.089

Aromatic bonds: C4:N5, C4:C9, N5:C6, C6:C7, C7:C8, C8:C9

SMILES: COOc1ncccc1C

Positions:
O1 0.607 0.886 -2.200
C2 1.192 -0.147 -2.280
Br3 2.231 -0.565 -3.885
C4 1.246 -1.230 -1.291
C5 0.403 -1.283 -0.251
C6 -0.696 -0.310 0.088
O7 -1.697 -0.956 0.841
C8 -0.133 0.875 0.852
C9 -0.986 1.655 1.739
O10 -0.079 0.667 2.267
H11 1.979 -2.004 -1.455
H12 0.488 -2.120 0.430
H13 -1.161 0.058 -0.826
H14 -1.396 -0.933 1.758
H15 0.746 1.337 0.424
H16 -0.715 2.675 1.967
H17 -2.032 1.394 1.823

Bonds of each atom but hydrogen, with their lengths:
O1: C2 1.190
C2: O1 1.190, Br3 1.957, C4 1.468
Br3: C2 1.957
C4: C2 1.468, C5 1.340, H11 1.079
C5: C4 1.340, C6 1.506, H12 1.082
C6: C5 1.506, O7 1.409, C8 1.518, H13 1.090
O7: C6 1.409, H14 0.965
C8: C6 1.518, C9 1.457, O10 1.431, H15 1.081
C9: C8 1.457, O10 1.441, H16 1.080, H17 1.081
O10: C8 1.431, C9 1.441

Double bonds: O1=C2, C4=C5

C6 [C@@H]: H13, O7, C8 clockwise seen from C5
C4=C5 Z: C2 and C6 on the same side

SMILES: O=C(Br)/C=C\[C@@H](O)[C@H]1CO1

Positions:
O1 1.228 1.804 0.250
C2 0.338 1.096 -0.153
C3 0.498 -0.313 -0.707
C4 1.557 -1.122 0.028
C5 1.125 -1.548 1.423
O6 0.560 -0.480 2.169
C7 -0.935 -0.848 -0.757
C8 -1.773 0.398 -1.072
C9 -1.138 1.476 -0.196
S10 -1.418 3.157 -0.789
H11 0.836 -0.153 -1.738
H12 2.459 -0.510 0.095
H13 1.817 -2.016 -0.543
H14 1.973 -1.987 1.954
H15 0.346 -2.307 1.371
H16 1.205 0.231 2.208
H17 -1.066 -1.636 -1.494
H18 -1.223 -1.241 0.219
H19 -2.832 0.263 -0.869
H20 -1.660 0.670 -2.124
H21 -1.501 1.376 0.830
H22 -0.396 3.691 -0.106

Bonds of each atom but hydrogen, with their lengths:
O1: C2 1.207
C2: O1 1.207, C3 1.522, C9 1.525
C3: C2 1.522, C4 1.522, C7 1.530, H11 1.097
C4: C3 1.522, C5 1.521, H12 1.092, H13 1.092
C5: C4 1.521, O6 1.420, H14 1.093, H15 1.089
O6: C5 1.420, H16 0.961
C7: C3 1.530, C8 1.534, H17 1.087, H18 1.091
C8: C7 1.534, C9 1.527, H19 1.087, H20 1.092
C9: C2 1.525, C8 1.527, S10 1.804, H21 1.093
S10: C9 1.804, H22 1.340

Double bond: O1=C2

C3 [C@@H]: H11, C4, C7 clockwise seen from C2

SMILES: O=C1[C@@H](CCO)CC[C@@H]1S